Conformers of Fc1ccc(/C=C(/c2cccs2)C2CC2)cc1, calculated (isolated molecules, atoms numbered as in the SMILES, hydrogens last, ±0.4 kJ/mol):

conformer: shape | relative energy (kJ/mol)
- 1: C4-C5-C6-C7 -34°; C6-C7-C8-C9 -179°; C6-C7-C13-C14 -114° | 0.00
- 2: C4-C5-C6-C7 149°; C6-C7-C8-C9 -26°; C6-C7-C13-C14 -38° | 1.68
- 3: C4-C5-C6-C7 35°; C6-C7-C8-C9 -16°; C6-C7-C13-C14 49° | 4.65
- 4: C4-C5-C6-C7 152°; C6-C7-C8-C9 22°; C6-C7-C13-C14 -53° | 4.82
- 5: C4-C5-C6-C7 36°; C6-C7-C8-C9 -126°; C6-C7-C13-C14 -113° | 6.18